Proton affinities (computed, isolated molecules, 298.15 K, machine-learned potential, ±0.5 kcal/mol)

N#CCCO[SiH2]C1CCC1

{"ion_formed": "[NH+]#CCCO[SiH2]C1CCC1", "atom": "N", "proton_affinity_kcal_per_mol": 193.0}
{"ion_formed": "N#CCC[OH+][SiH2]C1CCC1", "atom": "O", "proton_affinity_kcal_per_mol": 191.8}

C#Cc1cnc(C(C)C)cn1

{"ion_formed": "C#Cc1cnc(C(C)C)c[nH+]1", "atom": "N", "proton_affinity_kcal_per_mol": 216.1}
{"ion_formed": "C#Cc1c[nH+]c(C(C)C)cn1", "atom": "N", "proton_affinity_kcal_per_mol": 215.4}

CCC=CCCO

{"ion_formed": "CCC=CCC[OH2+]", "atom": "O", "proton_affinity_kcal_per_mol": 194.8}

CC(=O)Oc1cocc1F

{"ion_formed": "CC(=[OH+])Oc1cocc1F", "atom": "O", "proton_affinity_kcal_per_mol": 190.3}